## Computed isomers (gas phase, 298.15 K)

### C6H12N2O4 (±0.5 kcal/mol)

isomer	enthalpy above the lowest of these (kcal/mol)
NC(=O)[C@H](CO)C(=O)NCCO	0.0
COCNC(=O)[C@H](N)CC(=O)O	7.0
CC(=O)NCOC(=O)[C@H](N)CO	7.7
CC(=O)N[C@H](O)C(=O)OCCN	9.3
CN(C)[C@H](NCC(=O)O)C(=O)O	14.0
CO[C@H](N)C(=O)NCOC(C)=O	14.2
COCNC(=O)[C@H](N)C(=O)OC	21.7
CC(C)[C@H](N)C(=O)OC[N+](=O)[O-]	77.8

### C9H17O2PS (±0.2 kcal/mol)

isomer	enthalpy above the lowest of these (kcal/mol)
C=C[C@H](OC/C=C/[S@@](C)=O)P(C)C	0.0
C=C[C@H](OC/C=C/[S@](C)=O)P(C)C	1.0
C=C[C@H](OC/C=C\[S@](C)=O)P(C)C	3.5
C=C[C@H](OC/C=C\[S@@](C)=O)P(C)C	4.0

### C7H12O3 (±0.2 kcal/mol)

isomer	enthalpy above the lowest of these (kcal/mol)
CC(C)[C@H]1C(=O)OC[C@H]1O	0.0
CC(C)[C@H]1C(=O)OC[C@@H]1O	0.1